Calculated conformers (isolated molecules, atoms numbered as in the SMILES, hydrogens last, ±0.1 kcal/mol)

CP(C)[C@@H]1[C@@H]2CCC[C@H](B(O)O)[C@@H]2S[C@]1(S)C#N

| conformer | shape | relative energy (kcal/mol) |
| --- | --- | --- |
| 1 | C1-P2-C4-C5 -164°; C8-C9-B10-O11 172°; C9-B10-O11-H34 178°; C9-B10-O12-H35 -2°; S14-C15-S16-H37 -58°; C4 on C5 equatorial; B10 on C9 equatorial; S14 on C13 axial | 0.00 |
| 2 | C1-P2-C4-C5 -168°; C8-C9-B10-O11 8°; C9-B10-O11-H34 179°; C9-B10-O12-H35 179°; S14-C15-S16-H37 -169°; C4 on C5 equatorial; B10 on C9 equatorial; S14 on C13 axial | 2.99 |
| 3 | C1-P2-C4-C5 -63°; C8-C9-B10-O11 20°; C9-B10-O11-H34 178°; C9-B10-O12-H35 -179°; S14-C15-S16-H37 49°; C4 on C5 equatorial; B10 on C9 equatorial; S14 on C13 axial | 3.70 |
| 4 | C1-P2-C4-C5 -165°; C8-C9-B10-O11 54°; C9-B10-O11-H34 -2°; C9-B10-O12-H35 7°; S14-C15-S16-H37 53°; C4 on C5 equatorial; B10 on C9 equatorial; S14 on C13 axial | 3.75 |

CP(C)[C@@H]1[C@@H]2COCC[C@@H]2[C@H]1[C@@](O)(OCc1ncco1)S(C)(=O)=O

| conformer | shape | relative energy (kcal/mol) |
| --- | --- | --- |
| 1 | C1-P2-C4-C5 -164°; C10-C11-C12-O13 39°; C11-C12-O13-H41 81°; C11-C12-O14-C15 -158°; C12-O14-C15-C16 90°; hydrogen bond O13-H···N17 1.83 Å | 0.00 |
| 2 | C1-P2-C4-C5 105°; C10-C11-C12-O13 44°; C11-C12-O13-H41 -156°; C11-C12-O14-C15 -157°; C12-O14-C15-C16 -169°; hydrogen bond O13-H···O24 2.12 Å | 1.99 |
| 3 | C1-P2-C4-C5 -166°; C10-C11-C12-O13 52°; C11-C12-O13-H41 -84°; C11-C12-O14-C15 -150°; C12-O14-C15-C16 -155°; hydrogen bond O13-H···O24 2.10 Å | 2.12 |
| 4 | C1-P2-C4-C5 -176°; C10-C11-C12-O13 -60°; C11-C12-O13-H41 -149°; C11-C12-O14-C15 -160°; C12-O14-C15-C16 -162°; hydrogen bond O13-H···O24 2.01 Å | 3.55 |
| 5 | C1-P2-C4-C5 -68°; C10-C11-C12-O13 167°; C11-C12-O13-H41 -167°; C11-C12-O14-C15 -126°; C12-O14-C15-C16 -74°; hydrogen bond O13-H···O24 2.16 Å | 4.90 |

CP(C)[C@@H]1[C@H]2COCC[C@@H]2[C@@H]1[C@](O)(OCc1ncco1)S(C)(=O)=O

| conformer | shape | relative energy (kcal/mol) |
| --- | --- | --- |
| 1 | C1-P2-C4-C5 -165°; C10-C11-C12-O13 -49°; C11-C12-O13-H41 -71°; C11-C12-O14-C15 -44°; C12-O14-C15-C16 -167°; C4 on C5 equatorial; C11 on C10 equatorial | 0.00 |
| 2 | C1-P2-C4-C5 -69°; C10-C11-C12-O13 -39°; C11-C12-O13-H41 154°; C11-C12-O14-C15 164°; C12-O14-C15-C16 -100°; hydrogen bond O13-H···O24 2.08 Å | 2.64 |
| 3 | C1-P2-C4-C5 -167°; C10-C11-C12-O13 -44°; C11-C12-O13-H41 -64°; C11-C12-O14-C15 160°; C12-O14-C15-C16 161° | 2.96 |
| 4 | C1-P2-C4-C5 -66°; C10-C11-C12-O13 67°; C11-C12-O13-H41 -46°; C11-C12-O14-C15 179°; C12-O14-C15-C16 -66°; C4 on C5 equatorial; C11 on C10 equatorial | 4.23 |
| 5 | C1-P2-C4-C5 -66°; C10-C11-C12-O13 69°; C11-C12-O13-H41 -146°; C11-C12-O14-C15 -170°; C12-O14-C15-C16 -82°; C4 on C5 equatorial; C11 on C10 equatorial; hydrogen bond O13-H···N17 1.78 Å | 4.25 |

CP(C)[C@@H]1[C@H]2COCC[C@@H]2[C@H]1[C@](O)(OCc1ncco1)S(C)(=O)=O

| conformer | shape | relative energy (kcal/mol) |
| --- | --- | --- |
| 1 | C1-P2-C4-C5 -175°; C10-C11-C12-O13 -180°; C11-C12-O13-H41 149°; C11-C12-O14-C15 158°; C12-O14-C15-C16 170°; C4 on C5 equatorial; C11 on C10 equatorial; hydrogen bond O13-H···O23 2.03 Å | 0.00 |
| 2 | C1-P2-C4-C5 35°; C10-C11-C12-O13 166°; C11-C12-O13-H41 -29°; C11-C12-O14-C15 131°; C12-O14-C15-C16 -85°; C4 on C5 equatorial; C11 on C10 equatorial | 0.84 |
| 3 | C1-P2-C4-C5 30°; C10-C11-C12-O13 171°; C11-C12-O13-H41 -32°; C11-C12-O14-C15 165°; C12-O14-C15-C16 160°; C4 on C5 equatorial; C11 on C10 equatorial | 1.12 |
| 4 | C1-P2-C4-C5 -53°; C10-C11-C12-O13 70°; C11-C12-O13-H41 155°; C11-C12-O14-C15 158°; C12-O14-C15-C16 173°; C4 on C5 equatorial; C11 on C10 equatorial; hydrogen bond O13-H···O23 2.09 Å | 1.23 |
| 5 | C1-P2-C4-C5 -78°; C10-C11-C12-O13 -49°; C11-C12-O13-H41 -76°; C11-C12-O14-C15 27°; C12-O14-C15-C16 69°; C4 on C5 equatorial; C11 on C10 equatorial; hydrogen bond O13-H···N17 1.88 Å | 2.30 |

CP(C)[C@@H]1[C@@H]2NC[C@@H]2[C@H](CSc2ccccc2)C[C@@H]1[Si](C)(C)C

| conformer | shape | relative energy (kcal/mol) |
| --- | --- | --- |
| 1 | C1-P2-C4-C5 -156°; C8-C9-C10-S11 56°; C9-C10-S11-C12 56°; C10-S11-C12-C13 61°; C18-C19-Si20-C21 42° | 0.00 |
| 2 | C1-P2-C4-C5 -156°; C8-C9-C10-S11 173°; C9-C10-S11-C12 -56°; C10-S11-C12-C13 -64°; C18-C19-Si20-C21 42° | 0.28 |
| 3 | C1-P2-C4-C5 -157°; C8-C9-C10-S11 172°; C9-C10-S11-C12 84°; C10-S11-C12-C13 -135°; C18-C19-Si20-C21 158° | 0.37 |
| 4 | C1-P2-C4-C5 -155°; C8-C9-C10-S11 59°; C9-C10-S11-C12 -178°; C10-S11-C12-C13 103°; C18-C19-Si20-C21 43° | 1.54 |
| 5 | C1-P2-C4-C5 -65°; C8-C9-C10-S11 170°; C9-C10-S11-C12 84°; C10-S11-C12-C13 50°; C18-C19-Si20-C21 -63° | 2.02 |

CP(C)[C@@H]1[C@@H]2NC[C@@H]2[C@H](CSc2ccccc2)C[C@H]1[Si](C)(C)C

| conformer | shape | relative energy (kcal/mol) |
| --- | --- | --- |
| 1 | C1-P2-C4-C5 38°; C8-C9-C10-S11 171°; C9-C10-S11-C12 -59°; C10-S11-C12-C13 150°; C18-C19-Si20-C21 -152° | 0.00 |
| 2 | C1-P2-C4-C5 30°; C8-C9-C10-S11 55°; C9-C10-S11-C12 56°; C10-S11-C12-C13 -129°; C18-C19-Si20-C21 47° | 0.03 |
| 3 | C1-P2-C4-C5 -63°; C8-C9-C10-S11 65°; C9-C10-S11-C12 56°; C10-S11-C12-C13 -119°; C18-C19-Si20-C21 -10° | 0.25 |
| 4 | C1-P2-C4-C5 -63°; C8-C9-C10-S11 165°; C9-C10-S11-C12 -66°; C10-S11-C12-C13 118°; C18-C19-Si20-C21 -24° | 0.51 |
| 5 | C1-P2-C4-C5 31°; C8-C9-C10-S11 59°; C9-C10-S11-C12 -85°; C10-S11-C12-C13 -55°; C18-C19-Si20-C21 169° | 0.56 |